Calculated bond strengths (gas phase, 298.15 K, some bonds left out, ±2 kJ/mol)

CC(=O)CNC(=O)OCNC(C)=O:

bond	radicals formed	bond dissociation enthalpy (kJ/mol)
C-C	[CH3] + CC(=O)NCOC(=O)NC[C]=O	365.4
C-C	C[C]=O + [CH2]NC(=O)OCNC(C)=O	327.4
C-N	[CH2]C(C)=O + CC(=O)NCOC([NH])=O	386.6
C-N	CC(=O)C[NH] + CC(=O)NCO[C]=O	433.3
C-O	CC(=O)CN[C]=O + CC(=O)NC[O]	422.9
C-O	CC(=O)CNC([O])=O + [CH2]NC(C)=O	365.8
C-N	[CH2]OC(=O)NCC(C)=O + CC([NH])=O	415.9
C-N	CC(=O)CNC(=O)OC[NH] + C[C]=O	411.7
C-C	CC(=O)CNC(=O)OCN[C]=O + [CH3]	372.1
C-H	[CH2]C(=O)CNC(=O)OCNC(C)=O + [H]	403.1
N-H	CC(=O)C[N]C(=O)OCNC(C)=O + [H]	472.0
C-H	CC(=O)CNC(=O)O[CH]NC(C)=O + [H]	410.3
N-H	CC(=O)CNC(=O)OC[N]C(C)=O + [H]	468.8
C-H	[CH2]C(=O)NCOC(=O)NCC(C)=O + [H]	411.7

CC(=O)CNC(=O)OCOC(C)=O:

bond	radicals formed	bond dissociation enthalpy (kJ/mol)
C-C	[CH3] + CC(=O)OCOC(=O)NC[C]=O	364.7
C-C	C[C]=O + [CH2]NC(=O)OCOC(C)=O	329.0
C-N	[CH2]C(C)=O + CC(=O)OCOC([NH])=O	389.1
C-N	CC(=O)C[NH] + CC(=O)OCO[C]=O	433.1
C-O	CC(=O)CN[C]=O + CC(=O)OC[O]	405.4
C-O	CC(=O)CNC([O])=O + [CH2]OC(C)=O	381.2
C-O	[CH2]OC(=O)NCC(C)=O + CC([O])=O	378.0
C-O	CC(=O)CNC(=O)OC[O] + C[C]=O	404.2
C-C	CC(=O)CNC(=O)OCO[C]=O + [CH3]	395.7
C-H	[CH2]C(=O)CNC(=O)OCOC(C)=O + [H]	404.2
C-H	CC(=O)[CH]NC(=O)OCOC(C)=O + [H]	347.0
N-H	CC(=O)C[N]C(=O)OCOC(C)=O + [H]	459.6
C-H	CC(=O)CNC(=O)O[CH]OC(C)=O + [H]	423.7
C-H	[CH2]C(=O)OCOC(=O)NCC(C)=O + [H]	415.1

CC(=O)CNC(=O)OC[N+](=O)[O-]:

bond	radicals formed	bond dissociation enthalpy (kJ/mol)
C-C	[CH3] + O=[C]CNC(=O)OC[N+](=O)[O-]	369.4
C-C	C[C]=O + [CH2]NC(=O)OC[N+](=O)[O-]	331.4
C-N	[CH2]C(C)=O + [NH]C(=O)OC[N+](=O)[O-]	392.4
C-N	CC(=O)C[NH] + O=[C]OC[N+](=O)[O-]	448.4
C-O	CC(=O)CN[C]=O + [O]C[N+](=O)[O-]	417.2
C-O	CC(=O)CNC([O])=O + [CH2][N+](=O)[O-]	371.8
C-H	[CH2]C(=O)CNC(=O)OC[N+](=O)[O-] + [H]	403.4
C-H	CC(=O)[CH]NC(=O)OC[N+](=O)[O-] + [H]	347.4
N-H	CC(=O)C[N]C(=O)OC[N+](=O)[O-] + [H]	465.6
C-H	CC(=O)CNC(=O)O[CH][N+](=O)[O-] + [H]	416.5
C-N	[CH2]OC(=O)NCC(C)=O + O=[N+][O-]	250.0

CC(=O)CNC(=O)OCc1ccccc1:

bond	radicals formed	bond dissociation enthalpy (kJ/mol)
C-C	[CH3] + O=[C]CNC(=O)OCc1ccccc1	363.0
C-C	C[C]=O + [CH2]NC(=O)OCc1ccccc1	328.0
C-N	[CH2]C(C)=O + [NH]C(=O)OCc1ccccc1	383.1
C-N	CC(=O)C[NH] + O=[C]OCc1ccccc1	427.5
C-O	CC(=O)CN[C]=O + [O]Cc1ccccc1	416.9
C-O	CC(=O)CNC([O])=O + [CH2]c1ccccc1	321.6
C-C	[CH2]OC(=O)NCC(C)=O + [c]1ccccc1	425.6
C-H	[CH2]C(=O)CNC(=O)OCc1ccccc1 + [H]	402.8
C-H	CC(=O)[CH]NC(=O)OCc1ccccc1 + [H]	338.6
N-H	CC(=O)C[N]C(=O)OCc1ccccc1 + [H]	454.9
C-H	CC(=O)CNC(=O)O[CH]c1ccccc1 + [H]	359.9
C-H	CC(=O)CNC(=O)OCc1[c]cccc1 + [H]	476.0
C-H	CC(=O)CNC(=O)OCc1c[c]ccc1 + [H]	471.1
C-H	CC(=O)CNC(=O)OCc1cc[c]cc1 + [H]	471.4

CC(=O)COC(=O)NCBr:

bond	radicals formed	bond dissociation enthalpy (kJ/mol)
C-C	[CH3] + O=[C]COC(=O)NCBr	358.6
C-C	C[C]=O + [CH2]OC(=O)NCBr	341.5
C-O	[CH2]C(C)=O + [O]C(=O)NCBr	349.2
C-O	CC(=O)C[O] + O=[C]NCBr	418.5
C-N	CC(=O)CO[C]=O + [NH]CBr	431.3
C-N	CC(=O)COC([NH])=O + [CH2]Br	402.8
C-Br	[CH2]NC(=O)OCC(C)=O + [Br]	271.6
C-H	[CH2]C(=O)COC(=O)NCBr + [H]	405.1
C-H	CC(=O)[CH]OC(=O)NCBr + [H]	377.5
N-H	CC(=O)COC(=O)[N]CBr + [H]	460.4
C-H	CC(=O)COC(=O)N[CH]Br + [H]	409.3

CC(=O)COC(=O)NCC#N:

bond	radicals formed	bond dissociation enthalpy (kJ/mol)
C-C	[CH3] + N#CCNC(=O)OC[C]=O	359.4
C-C	C[C]=O + [CH2]OC(=O)NCC#N	344.0
C-O	[CH2]C(C)=O + N#CCNC([O])=O	352.6
C-O	CC(=O)C[O] + N#CCN[C]=O	418.2
C-N	CC(=O)CO[C]=O + N#CC[NH]	431.4
C-N	CC(=O)COC([NH])=O + [CH2]C#N	357.8
C-C	[CH2]NC(=O)OCC(C)=O + [C]#N	462.5
C-H	[CH2]C(=O)COC(=O)NCC#N + [H]	405.0
C-H	CC(=O)[CH]OC(=O)NCC#N + [H]	378.8
N-H	CC(=O)COC(=O)[N]CC#N + [H]	454.4
C-H	CC(=O)COC(=O)N[CH]C#N + [H]	359.3

CC(=O)COC(=O)NCC(C)(C)C:

bond	radicals formed	bond dissociation enthalpy (kJ/mol)
C-C	[CH3] + CC(C)(C)CNC(=O)OC[C]=O	358.1
C-C	C[C]=O + [CH2]OC(=O)NCC(C)(C)C	344.3
C-O	[CH2]C(C)=O + CC(C)(C)CNC([O])=O	345.5
C-O	CC(=O)C[O] + CC(C)(C)CN[C]=O	415.7
C-N	CC(=O)CO[C]=O + CC(C)(C)C[NH]	436.5
C-N	CC(=O)COC([NH])=O + [CH2]C(C)(C)C	413.5
C-C	[CH2]NC(=O)OCC(C)=O + C[C](C)C	347.1
C-C	C[C](C)CNC(=O)OCC(C)=O + [CH3]	368.9
C-H	[CH2]C(=O)COC(=O)NCC(C)(C)C + [H]	408.3
C-H	CC(=O)[CH]OC(=O)NCC(C)(C)C + [H]	373.8
N-H	CC(=O)COC(=O)[N]CC(C)(C)C + [H]	450.4
C-H	CC(=O)COC(=O)N[CH]C(C)(C)C + [H]	402.2
C-H	[CH2]C(C)(C)CNC(=O)OCC(C)=O + [H]	426.6

CC(=O)COC(=O)NCC(C)C:

bond	radicals formed	bond dissociation enthalpy (kJ/mol)
C-C	[CH3] + CC(C)CNC(=O)OC[C]=O	357.4
C-C	C[C]=O + [CH2]OC(=O)NCC(C)C	343.5
C-O	[CH2]C(C)=O + CC(C)CNC([O])=O	344.6
C-O	CC(=O)C[O] + CC(C)CN[C]=O	414.8
C-N	CC(=O)CO[C]=O + CC(C)C[NH]	435.5
C-N	CC(=O)COC([NH])=O + [CH2]C(C)C	409.4
C-C	[CH2]NC(=O)OCC(C)=O + C[CH]C	348.9
C-C	C[CH]CNC(=O)OCC(C)=O + [CH3]	371.7
C-H	[CH2]C(=O)COC(=O)NCC(C)C + [H]	405.0
C-H	CC(=O)[CH]OC(=O)NCC(C)C + [H]	374.9
N-H	CC(=O)COC(=O)[N]CC(C)C + [H]	449.8
C-H	CC(=O)COC(=O)N[CH]C(C)C + [H]	398.2
C-H	C[C](C)CNC(=O)OCC(C)=O + [H]	406.3
C-H	[CH2]C(C)CNC(=O)OCC(C)=O + [H]	425.5